Calculated conformers (isolated molecules, atoms numbered as in the SMILES, hydrogens last, machine-learned potential, ±0.004 eV)

CC(C)(C)C[C@H](F)C(F)F

conformer: shape | ΔE (eV)
1: C1-C2-C5-C6 62°; C2-C5-C6-F7 -75°; C5-C6-C8-F9 49° | 0.000
2: C1-C2-C5-C6 -68°; C2-C5-C6-F7 -80°; C5-C6-C8-F9 180° | 0.009
3: C1-C2-C5-C6 -59°; C2-C5-C6-F7 -72°; C5-C6-C8-F9 178° | 0.058
4: C1-C2-C5-C6 -81°; C2-C5-C6-F7 -170°; C5-C6-C8-F9 -85° | 0.105
5: C1-C2-C5-C6 -86°; C2-C5-C6-F7 -169°; C5-C6-C8-F9 -76° | 0.158

Cc1ccc(/C=C/N(C)CC(F)(F)F)cc1

1: C4-C5-C6-C7 158°; C6-C7-N8-C9 4°; C7-N8-C10-C11 -79°; N8-C10-C11-F12 -61° | 0.000
2: C4-C5-C6-C7 -12°; C6-C7-N8-C9 5°; C7-N8-C10-C11 -79°; N8-C10-C11-F12 60° | 0.001
3: C4-C5-C6-C7 -158°; C6-C7-N8-C9 -161°; C7-N8-C10-C11 -89°; N8-C10-C11-F12 -180° | 0.067

Cc1ccc(/C=C\N(C)CC(F)(F)F)cc1

1: C4-C5-C6-C7 43°; C6-C7-N8-C9 22°; C7-N8-C10-C11 91°; N8-C10-C11-F12 -61° | 0.000
2: C4-C5-C6-C7 142°; C6-C7-N8-C9 -22°; C7-N8-C10-C11 -90°; N8-C10-C11-F12 -59° | 0.000
3: C4-C5-C6-C7 -141°; C6-C7-N8-C9 22°; C7-N8-C10-C11 92°; N8-C10-C11-F12 59° | 0.001
4: C4-C5-C6-C7 27°; C6-C7-N8-C9 -164°; C7-N8-C10-C11 77°; N8-C10-C11-F12 67° | 0.030
5: C4-C5-C6-C7 33°; C6-C7-N8-C9 -176°; C7-N8-C10-C11 -155°; N8-C10-C11-F12 50° | 0.047

FC(F)(F)OC=C=C[SiH3]

1: F1-C2-O5-C6 -62°; C2-O5-C6-C7 135° | 0.000
2: F1-C2-O5-C6 -59°; C2-O5-C6-C7 -3° | 0.002

NC(=O)c1cn[nH]c1/N=C\[C@H]1CCCNC1

1: H17-N1-C2-O3 159°; N1-C2-C4-C5 -13°; N7-C8-N9-C10 -121°; N9-C10-C11-C12 102°; C10 on C11 equatorial | 0.000
2: H17-N1-C2-O3 11°; N1-C2-C4-C5 -14°; N7-C8-N9-C10 -120°; N9-C10-C11-C12 97°; C10 on C11 axial | 0.004
3: H17-N1-C2-O3 -160°; N1-C2-C4-C5 -171°; N7-C8-N9-C10 -98°; N9-C10-C11-C12 121°; C10 on C11 equatorial | 0.039
4: H17-N1-C2-O3 14°; N1-C2-C4-C5 165°; N7-C8-N9-C10 111°; N9-C10-C11-C12 131°; C10 on C11 equatorial | 0.041

Cc1ccc(CC(=O)OC(=O)CP(C)C)cc1

1: C4-C5-C6-C7 69°; C5-C6-C7-O8 -132°; C6-C7-O9-C10 46°; C7-O9-C10-O11 23°; O9-C10-C12-P13 163° | 0.000
2: C4-C5-C6-C7 103°; C5-C6-C7-O8 125°; C6-C7-O9-C10 -155°; C7-O9-C10-O11 33°; O9-C10-C12-P13 -89° | 0.004
3: C4-C5-C6-C7 -121°; C5-C6-C7-O8 -140°; C6-C7-O9-C10 43°; C7-O9-C10-O11 27°; O9-C10-C12-P13 -164° | 0.009
4: C4-C5-C6-C7 -120°; C5-C6-C7-O8 -139°; C6-C7-O9-C10 43°; C7-O9-C10-O11 27°; O9-C10-C12-P13 -163° | 0.010
5: C4-C5-C6-C7 68°; C5-C6-C7-O8 -130°; C6-C7-O9-C10 48°; C7-O9-C10-O11 15°; O9-C10-C12-P13 -90° | 0.010